Computed conformers (gas phase, atoms numbered as in the SMILES, hydrogens last, from a machine-learned potential, ±0.1 kcal/mol)

CS(=O)(=O)c1cnc(Cc2ccccc2)nc1:

conformer: shape, relative energy (kcal/mol)
1: C1-S2-C5-C6 91°; N7-C8-C9-C10 -88°; C8-C9-C10-C11 -91°, 0.00
2: C1-S2-C5-C6 -91°; N7-C8-C9-C10 -89°; C8-C9-C10-C11 89°, 0.20

CS(=O)(=O)c1ncc(C2CC2)cn1:

1: C1-S2-C5-N6 4°; C7-C8-C9-C10 133°, 0.00
2: C1-S2-C5-N6 -180°; C7-C8-C9-C10 -86°, 0.03